Enthalpies of homolysis of C=CC1CN(C(C)(C)C)CCO1 (computed, isolated molecules, 298.15 K, ±0.5 kcal/mol)

bond: radicals formed | enthalpy of homolysis (kcal/mol)
- C-H: [CH]=CC1CN(C(C)(C)C)CCO1 + [H] (hydrogen atom) | 111.5
- C-H: C=[C]C1CN(C(C)(C)C)CCO1 + [H] (hydrogen atom) | 109.5
- C-H: [CH2]C(C)(C)N1CCOC(C=C)C1 + [H] (hydrogen atom) | 101.3
- C-C: [CH]=C (vinyl radical) + CC(C)(C)N1C[CH]OCC1 | 99.2
- C-H: C=CC1CN(C(C)(C)C)C[CH]O1 + [H] (hydrogen atom) | 97.4
- C-H: C=CC1CN(C(C)(C)C)[CH]CO1 + [H] (hydrogen atom) | 94.5
- C-H: C=CC1[CH]N(C(C)(C)C)CCO1 + [H] (hydrogen atom) | 92.4
- C-H: C=C[C]1CN(C(C)(C)C)CCO1 + [H] (hydrogen atom) | 83.4
- C-C: C=CC1CN([C](C)C)CCO1 + [CH3] (methyl radical) | 81.5
- C-N: C=CC1C[N]CCO1 + C[C](C)C (tert-butyl radical) | 76.1